Calculated isomers (gas phase, 298.15 K)

**C7H16O2Si (±0.02 eV)**

isomer	relative enthalpy (eV)
C[Si](C)(C)O/C=C\CCO	0.000
COCO/C=C/[Si](C)(C)C	1.594

**C10H11FO2 (±0.02 eV)**

isomer	relative enthalpy (eV)
O=C(O)CCCc1ccc(F)cc1	0.000
O=C(O)[C@H](CF)Cc1ccccc1	0.110

**C9H14F3NO2 (±0.011 eV)**

isomer	relative enthalpy (eV)
CN[C@H]1CC[C@](C(=O)OC)(C(F)(F)F)C1	0.000
CN[C@H]1CC[C@@](C(=O)OC)(C(F)(F)F)C1	0.103

**C10H20N2 (±0.01 eV)**

isomer	relative enthalpy (eV)
C1CC[C@H]2CNCNCC[C@@H]2C1	0.000
C1CC[C@H]2CNCNCC[C@H]2C1	0.030

**C15H19F5N2O2 (±0.015 eV)**

isomer	relative enthalpy (eV)
CCOCC(F)(F)[C@H]1[C@H](C)c2c(cnn2C(F)(F)F)C[C@]1(C)C=O	0.000
CCOCC(F)(F)[C@H]1[C@@H](C)c2c(cnn2C(F)(F)F)C[C@@]1(C)C=O	0.039
CCOCC(F)(F)[C@H]1[C@H](C)c2c(cnn2C(F)(F)F)C[C@@]1(C)C=O	0.057
CCOCC(F)(F)[C@H]1[C@@H](C)c2c(cnn2C(F)(F)F)C[C@]1(C)C=O	0.083

**C7H11NO4 (±0.01 eV)**

isomer	relative enthalpy (eV)
CC(=O)O[C@H](O)[C@@H](O)CCC#N	0.000
CC(=O)O[C@H](O)[C@H](O)CCC#N	0.030

**C10H16O4 (±0.03 eV)**

isomer	relative enthalpy (eV)
COC(=O)CC(=O)/C=C(\O)C(C)(C)C	0.000
COC(=O)CC(=O)C(=O)CC(C)(C)C	0.242

**C13H10N4OS2 (±0.04 eV)**

isomer	relative enthalpy (eV)
C(=C\c1nc(OCc2cscn2)ns1)/c1ccccn1	0.000
c1ccc(Sc2ncncc2COc2nncs2)cc1	0.674